Tautomeric equilibria, computed (gas phase, 298.15 K, ±1.7 kJ/mol)

tautomer A: tautomer B, ΔH (A to B) (kJ/mol), ΔG (A to B) (kJ/mol), B at equilibrium (%)
- CC(C)(C)C#CC=C(O)O: CC(C)(C)C#CCC(=O)O, -68.0, -68.6, >99
- CCC#CC=C(O)O: CCC#CCC(=O)O, -68.3, -69.4, >99
- C=C(O)OCC#CCC: CCC#CCOC(C)=O, -108.4, -111.2, >99
- C=C(O)C#CCCC: CCCC#CC(C)=O, -43.1, -45.1, >99
- COC(O)=CC#CCCl: COC(=O)CC#CCCl, -71.5, -74.2, >99
- COC(O)=CC#CCc1ccccc1: COC(=O)CC#CCc1ccccc1, -74.2, -75.1, >99